## Heats of reaction (calculated, isolated molecules, 298.15 K, ±0.03 eV)

reaction                                                                                                                    ΔH (eV)  ΔG (eV)  log10 K
CC=CC(=O)CCCO + methane, C -> CC=CC(=O)CCC + methanol, CO                                                                   0.301    0.158    -2.7
CC=CC(=O)CCCO + hydrogen chloride, Cl -> CCC(Cl)C(=O)CCCO                                                                   -0.469   -0.027   0.4
CC=CC(=O)CCCO + water, O -> CCC(O)C(=O)CCCO                                                                                 -0.373   0.119    -2.0
CC=CC(=O)CCCO + methane, C -> CC=CC + O=CCCCO                                                                               0.494    0.369    -6.2
CC=CC(=O)CCCO + methylamine, CN -> CC=CC(CCCO)=NC + water, O                                                                -0.042   -0.004   0.1
CC=CC(=O)CCCO + bromine, BrBr -> CC(Br)C(Br)C(=O)CCCO                                                                       -1.078   -0.606   10.2
CC=CC(=O)CCCO -> C=CCC(=O)C=CC + water, O                                                                                   0.459    -0.075   1.3
CC=CC(=O)CCCO + hydrogen, [H][H] -> CCCC(=O)CCCO                                                                            -1.173   -0.805   13.6
C=CC(=O)OCC1CO1 + water, O -> O=C(CCO)OCC1CO1                                                                               -0.457   0.039    -0.7
C=CC(=O)OCC1CO1 + hydrogen bromide, Br -> O=C(CCBr)OCC1CO1                                                                  -0.696   -0.223   3.8
C=CC(=O)OCC1CO1 + hydrogen chloride, Cl -> O=C(CCCl)OCC1CO1                                                                 -0.606   -0.135   2.3
C=CC(=O)OCC1CO1 + methane, C -> C=CC(=O)OC + methyloxirane, CC1CO1                                                          0.143    0.050    -0.8
C=CC(=O)OCC1CO1 + methane, C -> propene, C=CC + O=COCC1CO1                                                                  0.410    0.321    -5.4
C=CC(=O)OCC1CO1 + 1,3-butadiene, C=CC=C -> O=C(OCC1CO1)C1CC=CCC1                                                            -1.708   -1.063   18.0
C=CC(=O)OCC1CO1 + water, O -> CC(O)C(=O)OCC1CO1                                                                             -0.508   -0.024   0.4
C=CC(=O)OCC1CO1 + hydrogen bromide, Br -> CC(Br)C(=O)OCC1CO1                                                                -0.671   -0.196   3.3
COC(=O)c1ccc2nc(C(F)(F)F)[nH]c2c1 + chlorine, ClCl -> O=C(OCCl)c1ccc2nc(C(F)(F)F)[nH]c2c1 + hydrogen chloride, Cl           -1.210   -1.168   19.7
COC(=O)c1ccc2nc(C(F)(F)F)[nH]c2c1 + water, O -> methanol, CO + O=C(O)c1ccc2nc(C(F)(F)F)[nH]c2c1                             0.219    0.163    -2.8
COC(=O)c1ccc2nc(C(F)(F)F)[nH]c2c1 + methane, C -> methyl formate, COC=O + Cc1ccc2nc(C(F)(F)F)[nH]c2c1                       0.442    0.309    -5.2
COC(=O)c1ccc2nc(C(F)(F)F)[nH]c2c1 + methane, C -> COC(=O)c1ccc2nc(C)[nH]c2c1 + fluoroform, FC(F)F                           -0.095   -0.202   3.4
COC(=O)c1ccc2nc(C(F)(F)F)[nH]c2c1 + nitric acid, O[N+](=O)[O-] -> COC(=O)c1ccc2nc(C(F)(F)F)[nH]c2c1[N+](=O)[O-] + water, O  -1.036   -0.957   16.2
COC(=O)c1ccc2nc(C(F)(F)F)[nH]c2c1 + chlorine, ClCl -> COC(=O)c1ccc2nc(C(F)(F)F)[nH]c2c1Cl + hydrogen chloride, Cl           -1.056   -1.026   17.3
COC(=O)c1ccc2nc(C(F)(F)F)[nH]c2c1 + chlorine, ClCl -> COC(=O)c1cc(Cl)c2nc(C(F)(F)F)[nH]c2c1 + hydrogen chloride, Cl         -1.183   -1.161   19.6
COC(=O)c1ccc2nc(C(F)(F)F)[nH]c2c1 + nitric acid, O[N+](=O)[O-] -> COC(=O)c1cc2[nH]c(C(F)(F)F)nc2cc1[N+](=O)[O-] + water, O  -0.979   -0.915   15.5
C=Cc1csc(C2CC2)n1 + chlorine, ClCl -> C=Cc1csc(C2(Cl)CC2)n1 + hydrogen chloride, Cl                                         -1.207   -1.164   19.7
C=Cc1csc(C2CC2)n1 + hydrogen bromide, Br -> BrCCc1csc(C2CC2)n1                                                              -0.638   -0.194   3.3
C=Cc1csc(C2CC2)n1 + methane, C -> ethylene, C=C + Cc1csc(C2CC2)n1                                                           0.315    0.259    -4.4
C=Cc1csc(C2CC2)n1 + 1,3-butadiene, C=CC=C -> C1=CCC(c2csc(C3CC3)n2)CC1                                                      -1.631   -0.999   16.9
C=Cc1csc(C2CC2)n1 + hydrogen, [H][H] -> C=Cc1csc(C(C)C)n1                                                                   -1.573   -1.230   20.8
C=Cc1csc(C2CC2)n1 + chlorine, ClCl -> C=Cc1nc(C2CC2)sc1Cl + hydrogen chloride, Cl                                           -1.083   -1.062   18.0
C=Cc1csc(C2CC2)n1 + water, O -> OCCc1csc(C2CC2)n1                                                                           -0.374   0.123    -2.1
C=Cc1csc(C2CC2)n1 + chlorine, ClCl -> C=Cc1csc(C2CC2Cl)n1 + hydrogen chloride, Cl                                           -1.210   -1.186   20.0